# Conformers (computed, isolated molecules, atoms numbered as in the SMILES, hydrogens last, machine-learned potential, ±0.1 kcal/mol)

## CC(=O)C#CCN(C)[C@H]1N[C@@H](S)[C@@H]1S(C)(=O)=O

| conformer | shape | ΔE (kcal/mol) |
| --- | --- | --- |
| 1 | C5-C6-N7-C8 67°; C6-N7-C9-N10 -172°; N10-C11-S12-H29 48°; C11-C13-S14-C15 66° | 0.00 |
| 2 | C5-C6-N7-C8 -67°; C6-N7-C9-N10 51°; N10-C11-S12-H29 50°; C11-C13-S14-C15 74° | 0.25 |
| 3 | C5-C6-N7-C8 -68°; C6-N7-C9-N10 51°; N10-C11-S12-H29 50°; C11-C13-S14-C15 74° | 0.27 |
| 4 | C5-C6-N7-C8 -61°; C6-N7-C9-N10 59°; N10-C11-S12-H29 48°; C11-C13-S14-C15 -168° | 2.19 |
| 5 | C5-C6-N7-C8 65°; C6-N7-C9-N10 -170°; N10-C11-S12-H29 -85°; C11-C13-S14-C15 63° | 3.30 |

## CC(=O)C#CCS(=O)(=O)c1cnccn1

| conformer | shape | ΔE (kcal/mol) |
| --- | --- | --- |
| 1 | C5-C6-S7-O8 -57°; C6-S7-C10-C11 -124° | 0.00 |
| 2 | C5-C6-S7-O8 -58°; C6-S7-C10-C11 -129° | 0.03 |
| 3 | C5-C6-S7-O8 -55°; C6-S7-C10-C11 -126° | 0.03 |
| 4 | C5-C6-S7-O8 -171°; C6-S7-C10-C11 129° | 0.08 |
| 5 | C5-C6-S7-O8 -55°; C6-S7-C10-C11 -129° | 0.13 |

## CC(=O)C#CCc1c(S)cc(C)nc1P(C)C

| conformer | shape | ΔE (kcal/mol) |
| --- | --- | --- |
| 1 | C5-C6-C7-C8 -77°; C7-C8-S9-H23 -169°; N13-C14-P15-C16 -2° | 0.00 |
| 2 | C5-C6-C7-C8 -87°; C7-C8-S9-H23 -174°; N13-C14-P15-C16 -18° | 0.10 |
| 3 | C5-C6-C7-C8 77°; C7-C8-S9-H23 170°; N13-C14-P15-C16 -2° | 0.17 |
| 4 | C5-C6-C7-C8 75°; C7-C8-S9-H23 -37°; N13-C14-P15-C16 -58° | 0.33 |
| 5 | C5-C6-C7-C8 75°; C7-C8-S9-H23 -34°; N13-C14-P15-C16 -62° | 0.45 |

## CC(=O)C#CN1[C@H](C=O)N[C@H]2NCCC[C@]21C

| conformer | shape | ΔE (kcal/mol) |
| --- | --- | --- |
| 1 | N6-C7-C8-O9 -127°; N10 on C11 axial; C17 on C16 axial; N6 on C16 equatorial | 0.00 |
| 2 | N6-C7-C8-O9 136°; N10 on C11 equatorial; C17 on C16 equatorial; N6 on C16 axial | 0.32 |
| 3 | N6-C7-C8-O9 -10°; N10 on C11 axial; C17 on C16 axial; N6 on C16 equatorial | 1.24 |
| 4 | N6-C7-C8-O9 -12°; N10 on C11 axial; C17 on C16 axial; N6 on C16 equatorial | 1.25 |